Computed bond lengths and angles (isolated molecules, atoms numbered as in the SMILES, hydrogens last)

COC(=O)[C@@H](Cc1nnn[nH]1)c1ccc(Oc2nnon2)cc1

bond: length (Å)
- C1-O2: 1.436
- O2-C3: 1.329
- C3=O4: 1.211
- C3-C5: 1.515
- C5-C6: 1.534
- C6-C7: 1.487
- C7:N8: 1.315
- N8:N9: 1.361
- N9:N10: 1.289
- N10:N11: 1.342
- C5-C12: 1.514
- C12:C13: 1.391
- C13:C14: 1.391
- C14:C15: 1.382
- C15-O16: 1.399
- O16-C17: 1.324
- C17:N18: 1.377
- N18:N19: 1.255
- N19:O20: 1.383
- O20:N21: 1.367
- C15:C22: 1.386
- C22:C23: 1.388
- N11:C7: 1.341
- C23:C12: 1.396
- N21:C17: 1.299
- C1-H24: 1.086
- C1-H25: 1.086
- C1-H26: 1.083
- C5-H27: 1.090
- C6-H28: 1.089
- C6-H29: 1.088
- N11-H30: 1.007
- C13-H31: 1.081
- C14-H32: 1.080
- C22-H33: 1.080
- C23-H34: 1.083

angle: value (degrees)
- C1-O2-C3: 115.1
- O2-C3-O4: 123.8
- O2-C3-C5: 111.4
- O4-C3-C5: 124.7
- C3-C5-C6: 111.2
- C3-C5-C12: 109.1
- C6-C5-C12: 110.7
- C5-C6-C7: 113.2
- C6-C7-N8: 126.1
- C6-C7-N11: 125.9
- N8-C7-N11: 107.9
- C7-N8-N9: 106.0
- N8-N9-N10: 111.0
- N9-N10-N11: 106.1

COC(=O)[C@@](Cl)(NO)[Si@@](C)(CC(C)=O)c1ccc(F)[nH]1

bond: length (Å)
- C1-O2: 1.436
- O2-C3: 1.326
- C3=O4: 1.210
- C3-C5: 1.522
- C5-Cl6: 1.840
- C5-N7: 1.425
- N7-O8: 1.415
- C5-Si9: 1.929
- Si9-C10: 1.856
- Si9-C11: 1.907
- C11-C12: 1.494
- C12-C13: 1.503
- C12=O14: 1.221
- Si9-C15: 1.839
- C15:C16: 1.387
- C16:C17: 1.420
- C17:C18: 1.367
- C18-F19: 1.326
- C18:N20: 1.348
- N20:C15: 1.387
- C1-H21: 1.086
- C1-H22: 1.083
- C1-H23: 1.086
- N7-H24: 1.014
- O8-H25: 0.974
- C10-H26: 1.089
- C10-H27: 1.087
- C10-H28: 1.091
- C11-H29: 1.090
- C11-H30: 1.090
- C13-H31: 1.091
- C13-H32: 1.091
- C13-H33: 1.085
- C16-H34: 1.077
- C17-H35: 1.074
- N20-H36: 1.006

angle: value (degrees)
- C1-O2-C3: 115.0
- O2-C3-O4: 123.8
- O2-C3-C5: 112.2
- O4-C3-C5: 123.9
- C3-C5-Cl6: 107.3
- C3-C5-N7: 104.0
- C3-C5-Si9: 112.9
- Cl6-C5-N7: 114.1
- Cl6-C5-Si9: 106.2
- N7-C5-Si9: 112.3
- C5-N7-O8: 111.5
- C5-Si9-C10: 111.5
- C5-Si9-C11: 103.8
- C5-Si9-C15: 112.0

COC(=O)[C@@H](Cl)[C@@H](C)[C@@]1(O)C[C@H](Br)C[C@@H](C(C)(C)C)C1

bond: length (Å)
- C1-O2: 1.432
- O2-C3: 1.329
- C3=O4: 1.205
- C3-C5: 1.517
- C5-Cl6: 1.792
- C5-C7: 1.537
- C7-C8: 1.528
- C7-C9: 1.548
- C9-O10: 1.429
- C9-C11: 1.535
- C11-C12: 1.520
- C12-Br13: 1.981
- C12-C14: 1.516
- C14-C15: 1.527
- C15-C16: 1.550
- C16-C17: 1.531
- C16-C18: 1.529
- C16-C19: 1.531
- C15-C20: 1.528
- C20-C9: 1.535
- C1-H21: 1.084
- C1-H22: 1.087
- C1-H23: 1.087
- C5-H24: 1.084
- C7-H25: 1.094
- C8-H26: 1.088
- C8-H27: 1.087
- C8-H28: 1.086
- O10-H29: 0.963
- C11-H30: 1.096
- C11-H31: 1.089
- C12-H32: 1.086
- C14-H33: 1.088
- C14-H34: 1.096
- C15-H35: 1.096
- C17-H36: 1.089
- C17-H37: 1.091
- C17-H38: 1.091
- C18-H39: 1.090
- C18-H40: 1.090
- C18-H41: 1.091
- C19-H42: 1.089
- C19-H43: 1.091
- C19-H44: 1.091
- C20-H45: 1.087
- C20-H46: 1.095

angle: value (degrees)
- C1-O2-C3: 114.3
- O2-C3-O4: 124.7
- O2-C3-C5: 113.0
- O4-C3-C5: 122.3
- C3-C5-Cl6: 109.5
- C3-C5-C7: 115.6
- Cl6-C5-C7: 110.9
- C5-C7-C8: 113.5
- C5-C7-C9: 111.1
- C8-C7-C9: 111.6
- C7-C9-O10: 105.7
- C7-C9-C11: 110.8
- C7-C9-C20: 109.2
- O10-C9-C11: 111.2

COC(=O)[C@@H](Cl)[P@@](c1ccc(C#N)cn1)[C@H](C(F)F)C(F)(F)F

bond: length (Å)
- C1-O2: 1.436
- O2-C3: 1.328
- C3=O4: 1.204
- C3-C5: 1.516
- C5-Cl6: 1.788
- C5-P7: 1.856
- P7-C8: 1.840
- C8:C9: 1.394
- C9:C10: 1.384
- C10:C11: 1.393
- C11-C12: 1.432
- C12#N13: 1.158
- C11:C14: 1.396
- C14:N15: 1.330
- P7-C16: 1.881
- C16-C17: 1.520
- C17-F18: 1.356
- C17-F19: 1.357
- C16-C20: 1.520
- C20-F21: 1.336
- C20-F22: 1.341
- C20-F23: 1.330
- N15:C8: 1.342
- C1-H24: 1.083
- C1-H25: 1.086
- C1-H26: 1.086
- C5-H27: 1.086
- C9-H28: 1.080
- C10-H29: 1.080
- C14-H30: 1.082
- C16-H31: 1.092
- C17-H32: 1.088

angle: value (degrees)
- C1-O2-C3: 114.4
- O2-C3-O4: 125.2
- O2-C3-C5: 111.3
- O4-C3-C5: 123.5
- C3-C5-Cl6: 109.0
- C3-C5-P7: 109.0
- Cl6-C5-P7: 108.0
- C5-P7-C8: 97.8
- C5-P7-C16: 96.7
- C8-P7-C16: 100.5
- P7-C8-C9: 118.7
- P7-C8-N15: 118.3
- C9-C8-N15: 122.9
- C8-C9-C10: 119.0